## Computed conformers of C#CCSSCC (isolated molecules, atoms numbered as in the SMILES, hydrogens last, from a machine-learned potential, ±0.1 kcal/mol)

conformer: shape, relative energy (kcal/mol)
- 1: C2-C3-S4-S5 70°; C3-S4-S5-C6 -91°; S4-S5-C6-C7 -64°, 0.00
- 2: C2-C3-S4-S5 -69°; C3-S4-S5-C6 91°; S4-S5-C6-C7 175°, 0.58
- 3: C2-C3-S4-S5 -178°; C3-S4-S5-C6 87°; S4-S5-C6-C7 67°, 0.67
- 4: C2-C3-S4-S5 -178°; C3-S4-S5-C6 95°; S4-S5-C6-C7 -63°, 0.77
- 5: C2-C3-S4-S5 65°; C3-S4-S5-C6 86°; S4-S5-C6-C7 66°, 0.96